**Isomers of C17H21N3OS3 (calculated, isolated molecules, 298.15 K, machine-learned potential, ±0.3 kcal/mol)**

isomer	ΔH relative to the lowest isomer listed (kcal/mol)
N[C@]12CCC[C@]1(/N=N/c1ccccc1)CS[C@H]2C(=O)[C@H]1CSCS1	0.0
N[C@]12CCC[C@]1(/N=N/c1ccccc1)CS[C@H]2C(=O)[C@@H]1CSCS1	2.0